Conformers of CC(=O)/C=C\[C@@H](C=O)C(N)=O (calculated, gas phase, atoms numbered as in the SMILES, hydrogens last, ±0.4 kJ/mol)

conformer	shape	relative energy (kJ/mol)
1	C1-C2-C4-C5 -157°; C4-C5-C6-C7 144°; C5-C6-C7-O8 -11°; C5-C6-C9-N10 83°; C6-C9-N10-H19 -176°; hydrogen bond N10-H···O3 1.98 Å	0.0
2	C1-C2-C4-C5 -158°; C4-C5-C6-C7 142°; C5-C6-C7-O8 -116°; C5-C6-C9-N10 91°; C6-C9-N10-H19 -175°; hydrogen bond N10-H···O3 2.02 Å	5.2
3	C1-C2-C4-C5 -163°; C4-C5-C6-C7 -63°; C5-C6-C7-O8 179°; C5-C6-C9-N10 -173°; C6-C9-N10-H19 19°; hydrogen bond N10-H···O8 2.00 Å	9.2